Tautomers, calculated (isolated molecules, 298.15 K, ±0.3 to 0.9 kcal/mol):

tautomer A                             tautomer B                                ΔH (A to B) (kcal/mol)  ΔG (A to B) (kcal/mol)  B at equilibrium (%)
Nc1ccncc1-c1ccccc1                     N=c1cc[nH]cc1-c1ccccc1                    16.4                    16.2                    <1
CC(=O)CC=CN                            C=C(O)CC=CN                               13.5                    13.8                    <1
CC(=O)CC=CN                            C=C(O)CCC=N                               9.3                     10.1                    <1
CC(=O)CC=CN                            CC(O)=CCC=N                               7.6                     8.2                     <1
CC(=O)CC=CN                            CC(O)=CC=CN                               5.8                     6.6                     <1
CC(=O)Nc1ccc(C(=O)c2ccncn2)c(Br)c1C#N  CC(=O)N=C1C=CC(=C(O)c2ccncn2)C(Br)=C1C#N  33.4                    33.6                    <1
CC(=O)Nc1ccc(C(=O)c2ccncn2)c(Br)c1C#N  CC(O)=Nc1ccc(C(=O)c2ccncn2)c(Br)c1C#N     10.0                    10.7                    <1
CC(=O)Nc1ccc(C(=O)c2ccncn2)c(Br)c1C#N  C=C(O)N=C1C=CC(C(=O)c2ccncn2)C(Br)=C1C#N  48.1                    48.8                    <1
CC(=O)Nc1ccc(C(=O)c2ccncn2)c(Br)c1C#N  C=C(O)N=C1C=CC(=C(O)c2ccncn2)C(Br)=C1C#N  48.9                    50.2                    <1